Isomers, computed (gas phase, 298.15 K)

**C16H32F3NOSi2 (±0.014 eV)**

isomer	relative enthalpy (eV)
C[Si](C)(C)C[Si](C)(C)[C@H]1C[C@H]2CCCC[C@@]2(OC(F)(F)F)CN1	0.324
C[Si](C)(C)C[Si](C)(C)[C@H]1C[C@H]2CCCC[C@]2(OC(F)(F)F)CN1	0.000
C[Si](C)(C)C[Si](C)(C)[C@H]1C[C@@H]2CCCC[C@@]2(OC(F)(F)F)CN1	0.254
C[Si](C)(C)C[Si](C)(C)[C@H]1C[C@@H]2CCCC[C@]2(OC(F)(F)F)CN1	0.292

**C3H2N2O2 (±0.007 eV)**

isomer	relative enthalpy (eV)
N#C/C=C\[N+](=O)[O-]	0.119
N#C/C=C/[N+](=O)[O-]	0.000

**C7H13F3O (±0.02 eV)**

isomer	relative enthalpy (eV)
CC(C)(C)COCC(F)(F)F	0.444
CC(C)C[C@H](O)CC(F)(F)F	0.000
CC(C)C[C@H](CO)C(F)(F)F	0.143
CCC[C@H](COC)C(F)(F)F	0.612

**C14H19OP (±0.011 eV)**

isomer	relative enthalpy (eV)
C=C[C@H](O/C=C\Cc1ccccc1)P(C)C	0.014
C=C[C@H](O/C=C/Cc1ccccc1)P(C)C	0.000

**C16H24F2 (±0.012 eV)**

isomer	relative enthalpy (eV)
C=C[C@H]1C[C@H](C(F)F)C[C@@H]2C[C@@H](C)[C@@H]3CCC[C@@]213	0.000
C=C[C@H]1C[C@H](C(F)F)C[C@H]2C[C@@H](C)[C@H]3CCC[C@]213	0.077
C=C[C@H]1C[C@H](C(F)F)C[C@@H]2C[C@@H](C)[C@@H]3CCC[C@]213	0.511
C=C[C@H]1C[C@H](C(F)F)C[C@@H]2C[C@H](C)[C@@H]3CCC[C@]213	0.638

**C15H21F3N4O2 (±0.015 eV)**

isomer	relative enthalpy (eV)
C[C@H]1C[C@H](OC(F)(F)F)C[C@@H]2C[C@@H](NC(=O)n3cncn3)CC[C@H]21	0.259
C[C@H]1C[C@@H](OC(F)(F)F)C[C@H]2C[C@H](NC(=O)n3cncn3)CC[C@H]21	0.000
C[C@H]1C[C@H](OC(F)(F)F)C[C@H]2C[C@H](NC(=O)n3cncn3)CC[C@H]21	0.351
C[C@H]1C[C@H](OC(F)(F)F)C[C@H]2C[C@@H](NC(=O)n3cncn3)CC[C@H]21	0.277

**C5H5F3O4 (±0.01 eV)**

isomer	relative enthalpy (eV)
O=C(O)CO/C=C\OC(F)(F)F	0.000
O=C(O)CO/C=C/OC(F)(F)F	0.032

**C13H21ClN4O3 (±0.04 eV)**

isomer	relative enthalpy (eV)
CCc1cncc([C@H](CCl)NOCN)c1/C=N/OCCO	0.000
C#C[C@]12CC[C@H](C=O)N[C@]1(NN)[C@H](Cl)C[C@@H](NO)C[C@H]2O	0.876